## Bond strengths, calculated (isolated molecules, 298.15 K, some bonds left out, ±0.02 eV)

### CC(=O)NC(C)(C)CF

| bond | radicals formed | bond dissociation enthalpy (eV) |
| --- | --- | --- |
| C-C | [CH3] + CC(C)(CF)N[C]=O | 3.806 |
| C-N | C[C]=O + CC(C)([NH])CF | 4.146 |
| C-N | CC([NH])=O + C[C](C)CF | 4.099 |
| C-C | C[C](CF)NC(C)=O + [CH3] | 3.687 |
| C-C | C[C](C)NC(C)=O + [CH2]F | 3.782 |
| C-F | [CH2]C(C)(C)NC(C)=O + [F] | 4.980 |
| C-H | [CH2]C(=O)NC(C)(C)CF + [H] | 4.272 |
| C-H | [CH2]C(C)(CF)NC(C)=O + [H] | 4.469 |
| C-H | CC(=O)NC(C)(C)[CH]F + [H] | 4.371 |

### CC(=O)NC(C)(C)CS

| bond | radicals formed | bond dissociation enthalpy (eV) |
| --- | --- | --- |
| C-C | [CH3] + CC(C)(CS)N[C]=O | 3.803 |
| C-N | C[C]=O + CC(C)([NH])CS | 4.170 |
| C-N | CC([NH])=O + C[C](C)CS | 4.060 |
| C-C | C[C](CS)NC(C)=O + [CH3] | 3.594 |
| C-C | C[C](C)NC(C)=O + [CH2]S | 3.460 |
| C-S | [CH2]C(C)(C)NC(C)=O + [SH] | 3.369 |
| C-H | [CH2]C(=O)NC(C)(C)CS + [H] | 4.297 |
| N-H | CC(=O)[N]C(C)(C)CS + [H] | 4.696 |
| C-H | [CH2]C(C)(CS)NC(C)=O + [H] | 4.481 |
| C-H | CC(=O)NC(C)(C)[CH]S + [H] | 4.173 |
| S-H | CC(=O)NC(C)(C)C[S] + [H] | 3.765 |